# Computed bond dissociation enthalpy by substituent (isolated molecules, 298.15 K, ±2 kJ/mol)

| substituent | molecule | product | bond dissociation enthalpy (kJ/mol) |
| --- | --- | --- | --- |
| 2-furyl | NC(=O)C(c1ccccc1)c1ccco1 | NC(=O)[C](c1ccccc1)c1ccco1 + [H] | 329 |
| trifluoromethoxy | NC(=O)C(OC(F)(F)F)c1ccccc1 | NC(=O)[C](OC(F)(F)F)c1ccccc1 + [H] | 361 |
| 4-methoxyphenyl | COc1ccc(C(C(N)=O)c2ccccc2)cc1 | COc1ccc([C](C(N)=O)c2ccccc2)cc1 + [H] | 340 |
| methylthio | CSC(C(N)=O)c1ccccc1 | CS[C](C(N)=O)c1ccccc1 + [H] | 346 |
| H | NC(=O)Cc1ccccc1 | NC(=O)[CH]c1ccccc1 + [H] | 372 |
| tert-butyl | CC(C)(C)C(C(N)=O)c1ccccc1 | CC(C)(C)[C](C(N)=O)c1ccccc1 + [H] | 387 |
| mercapto | NC(=O)C(S)c1ccccc1 | NC(=O)[C](S)c1ccccc1 + [H] | 334 |

| substituent | molecule | product | bond dissociation enthalpy (kJ/mol) |
| --- | --- | --- | --- |
| aminomethyl | C#CCNCCN | C#CC[NH] + [CH2]CN | 359 |
| isopropyl | C#CCNCC(C)C | C#CC[NH] + [CH2]C(C)C | 353 |
| acetyl | C#CCNCC(C)=O | C#CC[NH] + [CH2]C(C)=O | 330 |
| chloro | C#CCNCCl | C#CC[NH] + [CH2]Cl | 362 |
| ethyl | C#CCNCCC | C#CC[NH] + [CH2]CC | 352 |
| nitro | C#CCNC[N+](=O)[O-] | C#CC[NH] + [CH2][N+](=O)[O-] | 368 |
| methoxy | C#CCNCOC | C#CC[NH] + [CH2]OC | 354 |
| hydroxymethyl | C#CCNCCO | C#CC[NH] + [CH2]CO | 361 |
| carboxy | C#CCNCC(=O)O | C#CC[NH] + [CH2]C(=O)O | 334 |
| H | C#CCNC | C#CC[NH] + [CH3] | 347 |
| cyano | C#CCNCC#N | C#CC[NH] + [CH2]C#N | 315 |
| tert-butyl | C#CCNCC(C)(C)C | C#CC[NH] + [CH2]C(C)(C)C | 354 |
| trifluoromethyl | C#CCNCC(F)(F)F | C#CC[NH] + [CH2]C(F)(F)F | 359 |
| ethynyl | C#CCNCC#C | C#C[CH2] + C#CC[NH] | 299 |
| carbamoyl | C#CCNCC(N)=O | C#CC[NH] + [CH2]C(N)=O | 344 |
| methoxycarbonyl | C#CCNCC(=O)OC | C#CC[NH] + [CH2]C(=O)OC | 334 |
| methylsulfonyl | C#CCNCS(C)(=O)=O | C#CC[NH] + [CH2]S(C)(=O)=O | 366 |
| mercapto | C#CCNCS | C#CC[NH] + [CH2]S | 331 |
| methylthio | C#CCNCSC | C#CC[NH] + [CH2]SC | 325 |
| fluoro | C#CCNCF | C#CC[NH] + [CH2]F | 386 |

| substituent | molecule | product | bond dissociation enthalpy (kJ/mol) |
| --- | --- | --- | --- |
| ethyl | CCc1cnc(SC)nc1 | CCc1[c]nc(SC)nc1 + [H] | 443 |
| acetamido | CSc1ncc(NC(C)=O)cn1 | CSc1n[c]c(NC(C)=O)cn1 + [H] | 439 |
| phenyl | CSc1ncc(-c2ccccc2)cn1 | CSc1n[c]c(-c2ccccc2)cn1 + [H] | 444 |
| ethynyl | C#Cc1cnc(SC)nc1 | C#Cc1[c]nc(SC)nc1 + [H] | 450 |
| hydroxymethyl | CSc1ncc(CO)cn1 | CSc1n[c]c(CO)cn1 + [H] | 444 |
| dimethylamino | CSc1ncc(N(C)C)cn1 | CSc1n[c]c(N(C)C)cn1 + [H] | 435 |
| isopropyl | CSc1ncc(C(C)C)cn1 | CSc1n[c]c(C(C)C)cn1 + [H] | 440 |
| methylsulfonyl | CSc1ncc(S(C)(=O)=O)cn1 | CSc1n[c]c(S(C)(=O)=O)cn1 + [H] | 450 |
| methoxycarbonyl | COC(=O)c1cnc(SC)nc1 | COC(=O)c1[c]nc(SC)nc1 + [H] | 450 |
| acetoxy | CSc1ncc(OC(C)=O)cn1 | CSc1n[c]c(OC(C)=O)cn1 + [H] | 449 |
| amino | CSc1ncc(N)cn1 | CSc1n[c]c(N)cn1 + [H] | 442 |
| chloro | CSc1ncc(Cl)cn1 | CSc1n[c]c(Cl)cn1 + [H] | 451 |
| cyclopropyl | CSc1ncc(C2CC2)cn1 | CSc1n[c]c(C2CC2)cn1 + [H] | 445 |
| hydroxy | CSc1ncc(O)cn1 | CSc1n[c]c(O)cn1 + [H] | 441 |
| vinyl | C=Cc1cnc(SC)nc1 | C=Cc1[c]nc(SC)nc1 + [H] | 441 |
| nitro | CSc1ncc([N+](=O)[O-])cn1 | CSc1n[c]c([N+](=O)[O-])cn1 + [H] | 455 |
| methoxy | COc1cnc(SC)nc1 | COc1[c]nc(SC)nc1 + [H] | 440 |
| benzyl | CSc1ncc(Cc2ccccc2)cn1 | CSc1n[c]c(Cc2ccccc2)cn1 + [H] | 443 |
| aminomethyl | CSc1ncc(CN)cn1 | CSc1n[c]c(CN)cn1 + [H] | 443 |
| carboxy | CSc1ncc(C(=O)O)cn1 | CSc1n[c]c(C(=O)O)cn1 + [H] | 450 |